**Isomers, computed (gas phase, 298.15 K, ±0.3 kcal/mol)**

C17H21N3O2

isomer,relative enthalpy (kcal/mol)
c1cc2c(nn1)[C@@H](CCC[C@H]1CCc3conc3C1)OCC2,0.6
c1cc2c(nn1)[C@@H](CCC[C@@H]1CCc3conc3C1)OCC2,0.0

C12H20BN7O3

isomer,relative enthalpy (kcal/mol)
Cc1ccnc([C@@H](Nc2nnn([C@H](CO)N(C)C)n2)B(O)O)c1,0.9
Cc1ccnc([C@@H](Nc2nnn([C@@H](CO)N(C)C)n2)B(O)O)c1,0.0